**Effects of one substituent (computed, isolated molecules, 298.15 K, from a machine-learned potential, ±2 kJ/mol)**

**Cleavage of the disulfide with hydrogen with [H][H]**

{"substituent": "H", "molecule": "CSSCCC#N", "product": "CS + N#CCCS", "reaction_enthalpy_kj_per_mol": -18}
{"substituent": "methoxy", "molecule": "COCSSCCC#N", "product": "COCS + N#CCCS", "reaction_enthalpy_kj_per_mol": -16}
{"substituent": "bromo", "molecule": "N#CCCSSCBr", "product": "N#CCCS + SCBr", "reaction_enthalpy_kj_per_mol": -16}
{"substituent": "vinyl", "molecule": "C=CCSSCCC#N", "product": "C=CCS + N#CCCS", "reaction_enthalpy_kj_per_mol": -15}
{"substituent": "4-fluorophenyl", "molecule": "N#CCCSSCc1ccc(F)cc1", "product": "Fc1ccc(CS)cc1 + N#CCCS", "reaction_enthalpy_kj_per_mol": -10}
{"substituent": "4-methylphenyl", "molecule": "Cc1ccc(CSSCCC#N)cc1", "product": "Cc1ccc(CS)cc1 + N#CCCS", "reaction_enthalpy_kj_per_mol": -2}

**Proton affinity**

{"substituent": "nitro", "molecule": "COCNC(=O)C(N)[N+](=O)[O-]", "product": "COCNC(=[OH+])C(N)[N+](=O)[O-]", "proton_affinity_kj_per_mol": 866}
{"substituent": "cyano", "molecule": "COCNC(=O)C(N)C#N", "product": "COCNC(=[OH+])C(N)C#N", "proton_affinity_kj_per_mol": 872}
{"substituent": "chloro", "molecule": "COCNC(=O)C(N)Cl", "product": "COCNC(=[OH+])C(N)Cl", "proton_affinity_kj_per_mol": 877}
{"substituent": "carbamoyl", "molecule": "COCNC(=O)C(N)C(N)=O", "product": "COCNC(=[OH+])C(N)C(N)=O", "proton_affinity_kj_per_mol": 905}
{"substituent": "H", "molecule": "COCNC(=O)CN", "product": "COCNC(=[OH+])CN", "proton_affinity_kj_per_mol": 919}
{"substituent": "methyl", "molecule": "COCNC(=O)C(C)N", "product": "COCNC(=[OH+])C(C)N", "proton_affinity_kj_per_mol": 922}
{"substituent": "isopropyl", "molecule": "COCNC(=O)C(N)C(C)C", "product": "COCNC(=[OH+])C(N)C(C)C", "proton_affinity_kj_per_mol": 926}
{"substituent": "4-methoxyphenyl", "molecule": "COCNC(=O)C(N)c1ccc(OC)cc1", "product": "COCNC(=[OH+])C(N)c1ccc(OC)cc1", "proton_affinity_kj_per_mol": 945}